# Conformers, computed (isolated molecules, atoms numbered as in the SMILES, hydrogens last, from a machine-learned potential, ±0.1 kcal/mol)

## CC(C)(C)COC(=S)Cc1ccncc1

| conformer | shape | energy above the lowest (kcal/mol) |
| --- | --- | --- |
| 1 | C1-C2-C5-O6 -62°; C2-C5-O6-C7 -175°; C5-O6-C7-S8 -3°; O6-C7-C9-C10 -71°; C7-C9-C10-C11 -79° | 0.00 |
| 2 | C1-C2-C5-O6 62°; C2-C5-O6-C7 -175°; C5-O6-C7-S8 -1°; O6-C7-C9-C10 -66°; C7-C9-C10-C11 97° | 0.00 |
| 3 | C1-C2-C5-O6 -61°; C2-C5-O6-C7 -172°; C5-O6-C7-S8 -3°; O6-C7-C9-C10 -66°; C7-C9-C10-C11 -77° | 0.02 |
| 4 | C1-C2-C5-O6 179°; C2-C5-O6-C7 179°; C5-O6-C7-S8 1°; O6-C7-C9-C10 76°; C7-C9-C10-C11 -89° | 0.06 |
| 5 | C1-C2-C5-O6 61°; C2-C5-O6-C7 171°; C5-O6-C7-S8 3°; O6-C7-C9-C10 54°; C7-C9-C10-C11 -103° | 0.14 |

## CC(C)(C)[C@H](O)/C=C/[Si](C)(C)C

| conformer | shape | energy above the lowest (kcal/mol) |
| --- | --- | --- |
| 1 | C1-C2-C5-O6 -58°; C2-C5-O6-H23 -176°; C2-C5-C7-C8 -116°; C7-C8-Si9-C10 -119° | 0.00 |
| 2 | C1-C2-C5-O6 -177°; C2-C5-O6-H23 64°; C2-C5-C7-C8 119°; C7-C8-Si9-C10 178° | 2.37 |
| 3 | C1-C2-C5-O6 62°; C2-C5-O6-H23 -82°; C2-C5-C7-C8 4°; C7-C8-Si9-C10 -7° | 4.87 |

## CC(C)(C)[C@H](O)/C=C\[Si](C)(C)C

| conformer | shape | energy above the lowest (kcal/mol) |
| --- | --- | --- |
| 1 | C1-C2-C5-O6 -60°; C2-C5-O6-H23 -174°; C2-C5-C7-C8 -129°; C7-C8-Si9-C10 -58° | 0.00 |
| 2 | C1-C2-C5-O6 -176°; C2-C5-O6-H23 64°; C2-C5-C7-C8 118°; C7-C8-Si9-C10 -176° | 1.66 |
| 3 | C1-C2-C5-O6 -179°; C2-C5-O6-H23 56°; C2-C5-C7-C8 -124°; C7-C8-Si9-C10 -177° | 1.85 |

## CN(c1ccc2c(c1)ncc1ccccc12)c1nnc[nH]1

| conformer | shape | energy above the lowest (kcal/mol) |
| --- | --- | --- |
| 1 | C1-N2-C3-C4 -62°; C1-N2-C17-N18 0° | 0.00 |
| 2 | C1-N2-C3-C4 -117°; C1-N2-C17-N18 4° | 0.48 |
| 3 | C1-N2-C3-C4 180°; C1-N2-C17-N18 -108° | 2.18 |
| 4 | C1-N2-C3-C4 -168°; C1-N2-C17-N18 163° | 2.31 |

## COCC(=O)/C=C(\O)F

| conformer | shape | energy above the lowest (kcal/mol) |
| --- | --- | --- |
| 1 | C1-O2-C3-C4 -180°; O2-C3-C4-O5 180°; C3-C4-C6-C7 -180°; C6-C7-O8-H16 0°; hydrogen bond O8-H···O5 1.54 Å | 0.00 |
| 2 | C1-O2-C3-C4 -78°; O2-C3-C4-O5 163°; C3-C4-C6-C7 -178°; C6-C7-O8-H16 0°; hydrogen bond O8-H···O5 1.54 Å | 0.24 |
| 3 | C1-O2-C3-C4 180°; O2-C3-C4-O5 0°; C3-C4-C6-C7 180°; C6-C7-O8-H16 0°; hydrogen bond O8-H···O5 1.57 Å | 3.15 |
| 4 | C1-O2-C3-C4 -66°; O2-C3-C4-O5 136°; C3-C4-C6-C7 0°; C6-C7-O8-H16 15°; hydrogen bond O8-H···O2 1.60 Å | 6.39 |
| 5 | C1-O2-C3-C4 175°; O2-C3-C4-O5 -138°; C3-C4-C6-C7 -1°; C6-C7-O8-H16 -15°; hydrogen bond O8-H···O2 1.60 Å | 7.68 |

## O=C(NS)NCCl

| conformer | shape | energy above the lowest (kcal/mol) |
| --- | --- | --- |
| 1 | O1-C2-N3-S4 172°; C2-N3-S4-H9 -83°; O1-C2-N5-C6 -15°; C2-N5-C6-Cl7 -87° | 0.00 |
| 2 | O1-C2-N3-S4 -3°; C2-N3-S4-H9 61°; O1-C2-N5-C6 178°; C2-N5-C6-Cl7 74° | 3.55 |
| 3 | O1-C2-N3-S4 -3°; C2-N3-S4-H9 79°; O1-C2-N5-C6 -18°; C2-N5-C6-Cl7 -84° | 3.69 |
| 4 | O1-C2-N3-S4 139°; C2-N3-S4-H9 -62°; O1-C2-N5-C6 141°; C2-N5-C6-Cl7 -68° | 5.79 |